# Tautomers (calculated, isolated molecules, 298.15 K, ±0.017 eV)

{"tautomer_a": "COCC(=O)C(C)=O", "tautomer_b": "COC=C(O)C(C)=O", "delta_h_a_to_b_ev": -0.063, "delta_g_a_to_b_ev": -0.029, "b_at_equilibrium": 75}
{"tautomer_a": "COCC(=O)C(C)=O", "tautomer_b": "C=C(O)C(O)=COC", "delta_h_a_to_b_ev": 0.553, "delta_g_a_to_b_ev": 0.574, "b_at_equilibrium": "<1"}
{"tautomer_a": "COCC(=O)C(C)=O", "tautomer_b": "C=C(O)C(=O)COC", "delta_h_a_to_b_ev": 0.206, "delta_g_a_to_b_ev": 0.253, "b_at_equilibrium": "<1"}
{"tautomer_a": "CC#CCC(C)N=O", "tautomer_b": "CC#CCC(C)=NO", "delta_h_a_to_b_ev": -0.739, "delta_g_a_to_b_ev": -0.714, "b_at_equilibrium": ">99"}
{"tautomer_a": "O=C(OCS)C(O)CO", "tautomer_b": "OCC(O)=C(O)OCS", "delta_h_a_to_b_ev": 1.033, "delta_g_a_to_b_ev": 1.027, "b_at_equilibrium": "<1"}
{"tautomer_a": "O=C(OCS)C(O)CO", "tautomer_b": "OC=C(O)C(O)OCS", "delta_h_a_to_b_ev": 0.906, "delta_g_a_to_b_ev": 0.905, "b_at_equilibrium": "<1"}
{"tautomer_a": "O=C(OCS)C(O)CO", "tautomer_b": "O=C(CO)C(O)OCS", "delta_h_a_to_b_ev": 0.629, "delta_g_a_to_b_ev": 0.642, "b_at_equilibrium": "<1"}
{"tautomer_a": "O=C(OCS)C(O)CO", "tautomer_b": "O=CC(O)C(O)OCS", "delta_h_a_to_b_ev": 0.683, "delta_g_a_to_b_ev": 0.684, "b_at_equilibrium": "<1"}